Calculated bond lengths and angles (gas phase, atoms numbered as in the SMILES, hydrogens last)

Cc1cccc(C(=O)O)c1/C(N)=N\O

bond	length (Å)
C1-C2	1.501
C2:C3	1.393
C3:C4	1.390
C4:C5	1.385
C5:C6	1.395
C6-C7	1.483
C7=O8	1.207
C7-O9	1.347
C6:C10	1.399
C10-C11	1.490
C11-N12	1.389
C11=N13	1.280
N13-O14	1.416
C10:C2	1.400
C1-H15	1.088
C1-H16	1.089
C1-H17	1.090
C3-H18	1.082
C4-H19	1.080
C5-H20	1.079
O9-H21	0.965
N12-H22	1.011
N12-H23	1.010
O14-H24	0.959

angle	value (degrees)
C1-C2-C3	120.9
C1-C2-C10	120.3
C3-C2-C10	118.7
C2-C3-C4	121.3
C3-C4-C5	119.9
C4-C5-C6	119.7
C5-C6-C7	119.6
C5-C6-C10	120.3
C7-C6-C10	120.0
C6-C7-O8	125.1
C6-C7-O9	112.8
O8-C7-O9	122.0
C6-C10-C11	122.5
C6-C10-C2	120.0

Cc1cccc(C(=O)Oc2ccccn2)c1CN

bond	length (Å)
C1-C2	1.504
C2:C3	1.393
C3:C4	1.390
C4:C5	1.384
C5:C6	1.397
C6-C7	1.484
C7=O8	1.204
C7-O9	1.361
O9-C10	1.386
C10:C11	1.390
C11:C12	1.384
C12:C13	1.392
C13:C14	1.385
C14:N15	1.340
C6:C16	1.403
C16-C17	1.509
C17-N18	1.464
C16:C2	1.404
N15:C10	1.314
C1-H19	1.088
C1-H20	1.089
C1-H21	1.091
C3-H22	1.082
C4-H23	1.080
C5-H24	1.079
C11-H25	1.078
C12-H26	1.080
C13-H27	1.079
C14-H28	1.081
C17-H29	1.092
C17-H30	1.089
N18-H31	1.012
N18-H32	1.013

angle	value (degrees)
C1-C2-C3	119.8
C1-C2-C16	120.8
C3-C2-C16	119.4
C2-C3-C4	121.5
C3-C4-C5	119.6
C4-C5-C6	119.7
C5-C6-C7	118.3
C5-C6-C16	121.1
C7-C6-C16	120.5
C6-C7-O8	125.9
C6-C7-O9	111.1
O8-C7-O9	123.0
C7-O9-C10	117.5
O9-C10-C11	120.1

Cc1cccc(C(=O)c2ccccc2)c1

bond	length (Å)
C1-C2	1.502
C2:C3	1.397
C3:C4	1.389
C4:C5	1.390
C5:C6	1.394
C6-C7	1.493
C7=O8	1.218
C7-C9	1.494
C9:C10	1.395
C10:C11	1.391
C11:C12	1.390
C12:C13	1.393
C13:C14	1.387
C6:C15	1.396
C15:C2	1.391
C14:C9	1.396
C1-H16	1.091
C1-H17	1.089
C1-H18	1.088
C3-H19	1.082
C4-H20	1.081
C5-H21	1.081
C10-H22	1.081
C11-H23	1.081
C12-H24	1.081
C13-H25	1.081
C14-H26	1.081
C15-H27	1.082

angle	value (degrees)
C1-C2-C3	120.8
C1-C2-C15	120.9
C3-C2-C15	118.4
C2-C3-C4	121.0
C3-C4-C5	120.2
C4-C5-C6	119.6
C5-C6-C7	122.1
C5-C6-C15	119.8
C7-C6-C15	118.0
C6-C7-O8	120.3
C6-C7-C9	119.6
O8-C7-C9	120.1
C7-C9-C10	122.2
C7-C9-C14	118.1

Cc1cccc(C(=O)c2cocc2B(O)O[Si](C)(C)C)c1C(F)F

bond	length (Å)
C1-C2	1.505
C2:C3	1.394
C3:C4	1.388
C4:C5	1.386
C5:C6	1.396
C6-C7	1.498
C7=O8	1.227
C7-C9	1.461
C9:C10	1.366
C10:O11	1.344
O11:C12	1.366
C12:C13	1.356
C13-B14	1.569
B14-O15	1.354
B14-O16	1.359
O16-Si17	1.662
Si17-C18	1.858
Si17-C19	1.858
Si17-C20	1.858
C6:C21	1.401
C21-C22	1.505
C22-F23	1.359
C22-F24	1.368
C21:C2	1.404
C13:C9	1.453
C1-H25	1.089
C1-H26	1.088
C1-H27	1.086
C3-H28	1.082
C4-H29	1.081
C5-H30	1.081
C10-H31	1.075
C12-H32	1.075
O15-H33	0.972
C18-H34	1.091
C18-H35	1.091
C18-H36	1.091
C19-H37	1.090
C19-H38	1.091
C19-H39	1.091
C20-H40	1.090
C20-H41	1.091
C20-H42	1.091
C22-H43	1.083

angle	value (degrees)
C1-C2-C3	118.9
C1-C2-C21	122.7
C3-C2-C21	118.4
C2-C3-C4	121.7
C3-C4-C5	119.7
C4-C5-C6	119.9
C5-C6-C7	117.8
C5-C6-C21	120.2
C7-C6-C21	121.9
C6-C7-O8	119.8
C6-C7-C9	118.1
O8-C7-C9	122.1
C7-C9-C10	124.8
C7-C9-C13	128.6